**Calculated conformers (gas phase, atoms numbered as in the SMILES, hydrogens last, ±0.1 kcal/mol)**

**C/C(C=O)=C\CCO**

conformer: shape | ΔE (kcal/mol)
- 1: C1-C2-C3-O4 0°; C2-C5-C6-C7 -102°; C5-C6-C7-O8 65°; C6-C7-O8-H18 -60° | 0.00
- 2: C1-C2-C3-O4 0°; C2-C5-C6-C7 117°; C5-C6-C7-O8 62°; C6-C7-O8-H18 -176° | 0.62
- 3: C1-C2-C3-O4 -1°; C2-C5-C6-C7 99°; C5-C6-C7-O8 60°; C6-C7-O8-H18 -74° | 1.13
- 4: C1-C2-C3-O4 0°; C2-C5-C6-C7 -105°; C5-C6-C7-O8 -175°; C6-C7-O8-H18 -66° | 1.17
- 5: C1-C2-C3-O4 180°; C2-C5-C6-C7 -103°; C5-C6-C7-O8 64°; C6-C7-O8-H18 -61° | 3.25

**C/C(C=O)=C\CO**

- 1: C1-C2-C3-O4 0°; C2-C5-C6-O7 -131°; C5-C6-O7-H15 62° | 0.00
- 2: C1-C2-C3-O4 0°; C2-C5-C6-O7 -160°; C5-C6-O7-H15 -179° | 0.45
- 3: C1-C2-C3-O4 1°; C2-C5-C6-O7 138°; C5-C6-O7-H15 69° | 1.04
- 4: C1-C2-C3-O4 -178°; C2-C5-C6-O7 -126°; C5-C6-O7-H15 -60° | 4.30
- 5: C1-C2-C3-O4 -173°; C2-C5-C6-O7 -147°; C5-C6-O7-H15 -175° | 4.43

**C/C(C=O)=C/F**

- 1: C1-C2-C3-O4 0° | 0.00
- 2: C1-C2-C3-O4 -179° | 4.90

**C/C(C=O)=C\F**

- 1: C1-C2-C3-O4 -1° | 0.00
- 2: C1-C2-C3-O4 180° | 3.02

**C/C(C=O)=C/N(C)C**

- 1: C1-C2-C3-O4 4°; C2-C5-N6-C7 2° | 0.00
- 2: C1-C2-C3-O4 -2°; C2-C5-N6-C7 -174° | 0.63
- 3: C1-C2-C3-O4 -161°; C2-C5-N6-C7 17° | 1.34

**C/C(C=O)=C\N(C)C**

- 1: C1-C2-C3-O4 0°; C2-C5-N6-C7 8° | 0.00
- 2: C1-C2-C3-O4 -177°; C2-C5-N6-C7 -9° | 2.91